Conformers of CCOc1ccc2ncn(C(F)(F)F)c2n1, calculated (isolated molecules, atoms numbered as in the SMILES, hydrogens last, ±0.004 eV)

conformer: shape | energy above the lowest (eV)
1: C1-C2-O3-C4 -179°; C2-O3-C4-C5 180°; C9-N10-C11-F12 120° | 0.000
2: C1-C2-O3-C4 80°; C2-O3-C4-C5 -179°; C9-N10-C11-F12 119° | 0.017